**Computed reaction enthalpies from bond strengths (isolated molecules, 298.15 K, bond dissociation enthalpies in kcal/mol, from a machine-learned potential, ±0.7 kcal/mol)**

CC#CCN(C=O)Cc1ccc(C#N)cc1 + chlorine (ClCl) -> N#Cc1ccc(Cl)cc1 + CC#CCN(C=O)CCl; broken C-C in CC#CCN(C=O)Cc1ccc(C#N)cc1 97.9, Cl-Cl in chlorine (ClCl) 57.8; formed C-Cl in N#Cc1ccc(Cl)cc1 96.6, C-Cl in CC#CCN(C=O)CCl 79.3; ΔH 155.7 - 175.9 = -20.2 kcal/mol